Computed vibrations (gas phase, harmonic)

CON(/C=C/O)c1nnsn1, C4H6N4O2S

Vibrational wavenumbers, cm⁻¹: 53, 74, 81, 128, 145, 191, 250, 290, 310, 348, 384, 406, 469, 539, 568, 642, 745, 754, 800, 834, 872, 933, 936, 1037, 1106, 1130, 1183, 1209, 1225, 1257, 1273, 1324, 1377, 1406, 1466, 1491, 1513, 1558, 1743, 3043, 3127, 3158, 3219, 3253, 3830
Zero-point energy: 309.1 kJ/mol
Entropy at 298.15 K (vibrations below 60 cm^-1 counted as 60): 436.2 J/(mol K)
Rotational constants (GHz): 1.879, 0.578, 0.456

CON(/C=C\O)c1nnsn1, C4H6N4O2S

Vibrational wavenumbers, cm⁻¹: 35, 65, 82, 122, 152, 196, 249, 299, 356, 406, 470, 512, 541, 587, 642, 649, 730, 746, 817, 829, 868, 921, 930, 1030, 1056, 1092, 1185, 1193, 1228, 1231, 1288, 1387, 1395, 1454, 1470, 1490, 1512, 1542, 1739, 3049, 3141, 3161, 3223, 3249, 3732
Zero-point energy: 311.3 kJ/mol
Entropy at 298.15 K (vibrations below 60 cm^-1 counted as 60): 429.8 J/(mol K)
Rotational constants (GHz): 2.076, 0.609, 0.501

CON(/C=N/O)c1nc(CN)co1, C6H10N4O3

Vibrational wavenumbers, cm⁻¹: 35, 53, 78, 89, 109, 136, 156, 181, 219, 269, 304, 325, 335, 347, 373, 416, 445, 481, 578, 637, 699, 747, 763, 818, 890, 917, 918, 946, 983, 1006, 1062, 1094, 1110, 1123, 1169, 1182, 1226, 1245, 1265, 1282, 1325, 1377, 1397, 1426, 1466, 1474, 1489, 1491, 1511, 1628, 1650, 1671, 1715, 3046, 3057, 3104, 3131, 3162, 3193, 3305, 3498, 3580, 3853
Zero-point energy: 469.9 kJ/mol
Entropy at 298.15 K (vibrations below 60 cm^-1 counted as 60): 486.6 J/(mol K)
Rotational constants (GHz): 1.310, 0.454, 0.349

CON(c1cnn(C)c1)[C@H](O)C(F)(F)C(C)=O, C9H13F2N3O3

Vibrational wavenumbers, cm⁻¹: 11, 33, 38, 60, 61, 77, 108, 122, 139, 157, 194, 199, 229, 249, 264, 278, 301, 316, 358, 374, 410, 437, 468, 486, 530, 599, 628, 650, 687, 703, 747, 768, 808, 824, 886, 897, 973, 996, 1005, 1038, 1068, 1080, 1084, 1106, 1134, 1144, 1155, 1190, 1208, 1211, 1225, 1242, 1305, 1328, 1342, 1368, 1398, 1410, 1422, 1442, 1460, 1468, 1475, 1485, 1490, 1492, 1496, 1516, 1541, 1602, 1806, 3028, 3052, 3064, 3111, 3115, 3127, 3144, 3153, 3165, 3170, 3264, 3274, 3791
Zero-point energy: 605.7 kJ/mol
Entropy at 298.15 K (vibrations below 60 cm^-1 counted as 60): 575.0 J/(mol K)
Rotational constants (GHz): 0.843, 0.286, 0.276

CO/N=C(/Br)[C@H]1CNCC[C@@H]1NCc1nnc(NN)n1C(C)(C)C, C14H27BrN8O

Vibrational wavenumbers, cm⁻¹: 3, 20, 29, 45, 60, 70, 73, 86, 93, 105, 125, 151, 161, 164, 178, 196, 201, 218, 231, 237, 278, 288, 302, 312, 317, 343, 356, 358, 372, 381, 397, 403, 411, 419, 450, 468, 472, 521, 547, 564, 587, 590, 617, 648, 707, 717, 742, 744, 808, 819, 835, 862, 868, 903, 918, 939, 943, 951, 977, 978, 988, 1008, 1023, 1034, 1059, 1068, 1082, 1096, 1115, 1117, 1124, 1136, 1158, 1172, 1180, 1182, 1184, 1200, 1217, 1223, 1252, 1262, 1271, 1274, 1286, 1288, 1295, 1333, 1347, 1356, 1364, 1373, 1385, 1388, 1398, 1407, 1411, 1425, 1431, 1442, 1467, 1480, 1482, 1486, 1488, 1488, 1501, 1503, 1505, 1512, 1514, 1514, 1517, 1518, 1526, 1547, 1562, 1590, 1651, 1709, 2949, 2974, 3016, 3029, 3036, 3042, 3042, 3047, 3051, 3068, 3084, 3091, 3101, 3116, 3120, 3121, 3125, 3135, 3140, 3145, 3154, 3160, 3455, 3499, 3538, 3550, 3588
Zero-point energy: 1147.5 kJ/mol
Entropy at 298.15 K (vibrations below 60 cm^-1 counted as 60): 712.7 J/(mol K)
Rotational constants (GHz): 0.253, 0.146, 0.133